**Calculated bond lengths and angles (isolated molecules, atoms numbered as in the SMILES, hydrogens last)**

NC(=O)c1cccc(C(=O)OCCl)c1:

bond: length (Å)
N1-C2: 1.362
C2=O3: 1.216
C2-C4: 1.499
C4:C5: 1.396
C5:C6: 1.388
C6:C7: 1.391
C7:C8: 1.393
C8-C9: 1.482
C9=O10: 1.202
C9-O11: 1.361
O11-C12: 1.404
C12-Cl13: 1.776
C8:C14: 1.394
C14:C4: 1.389

angle: value (degrees)
N1-C2-O3: 122.2
N1-C2-C4: 116.4
O3-C2-C4: 121.4
C2-C4-C5: 117.3
C2-C4-C14: 123.2
C5-C4-C14: 119.5
C4-C5-C6: 120.4
C5-C6-C7: 120.2
C6-C7-C8: 119.5
C7-C8-C9: 122.4
C7-C8-C14: 120.3
C9-C8-C14: 117.3
C8-C9-O10: 124.9
C8-C9-O11: 112.0

OCC/C=C/[C@H]1C[C@@H]1Oc1ccccc1:

bond: length (Å)
O1-C2: 1.416
C2-C3: 1.525
C3-C4: 1.497
C4=C5: 1.336
C5-C6: 1.478
C6-C7: 1.510
C7-C8: 1.485
C8-O9: 1.393
O9-C10: 1.368
C10:C11: 1.394
C11:C12: 1.385
C12:C13: 1.394
C13:C14: 1.387
C14:C15: 1.395
C8-C6: 1.508
C15:C10: 1.391

angle: value (degrees)
O1-C2-C3: 111.9
C2-C3-C4: 111.1
C3-C4-C5: 124.0
C4-C5-C6: 126.0
C5-C6-C7: 122.6
C5-C6-C8: 119.8
C7-C6-C8: 58.9
C6-C7-C8: 60.5
C7-C8-O9: 115.7
C7-C8-C6: 60.6
O9-C8-C6: 118.8
C8-O9-C10: 116.3
O9-C10-C11: 115.6
O9-C10-C15: 124.0